# Isomers of C12H14O3 (computed, gas phase, 298.15 K, ±1 kJ/mol)

isomer: relative enthalpy (kJ/mol)
- O=C(O)[C@H]1CO[C@@H](Cc2ccccc2)C1: 0.0
- O=C(O)[C@H]1CO[C@H](Cc2ccccc2)C1: 0.4